Molecules relaxed and distorted, computed positions (nm). Atoms in the order of the SMILES, hydrogens last

CP(C)[C@H](C#N)C[S@@](C)=O

34.5 kJ/mol higher:
22
positions
C -0.1890 -0.1501 -0.1624
P -0.0245 -0.0664 -0.1827
C -0.0833 0.1009 -0.2252
C 0.0126 -0.0440 0.0009
C -0.0979 0.0202 0.0690
N -0.1851 0.0722 0.1189
C 0.1468 0.0356 0.0141
S 0.2390 -0.0137 0.1667
C 0.1382 0.0708 0.2835
O 0.2207 -0.1552 0.1822
H -0.2573 -0.0980 -0.1019
H -0.1743 -0.2512 -0.1229
H -0.2289 -0.1625 -0.2623
H 0.0007 0.1656 -0.2274
H -0.1188 0.0931 -0.3228
H -0.1579 0.1377 -0.1554
H 0.0317 -0.1438 0.0456
H 0.2137 0.0061 -0.0661
H 0.1307 0.1419 0.0142
H 0.1385 0.1766 0.2696
H 0.1862 0.0488 0.3833
H 0.0356 0.0256 0.2872

Relaxed:
22
positions
C -0.1874 -0.1525 -0.1640
P -0.0249 -0.0697 -0.1807
C -0.0811 0.0993 -0.2246
C 0.0165 -0.0444 0.0004
C -0.0938 0.0187 0.0714
N -0.1840 0.0713 0.1215
C 0.1470 0.0338 0.0142
S 0.2410 -0.0122 0.1636
C 0.1393 0.0688 0.2873
O 0.2200 -0.1582 0.1803
H -0.2565 -0.0962 -0.1013
H -0.1737 -0.2524 -0.1227
H -0.2304 -0.1630 -0.2636
H 0.0038 0.1676 -0.2268
H -0.1232 0.0959 -0.3250
H -0.1567 0.1372 -0.1557
H 0.0335 -0.1442 0.0425
H 0.2139 0.0064 -0.0676
H 0.1329 0.1418 0.0133
H 0.1372 0.1760 0.2681
H 0.1874 0.0491 0.3827
H 0.0390 0.0271 0.2869

NC[C@H](Cc1ccc(F)cc1)c1ccc(Cl)cc1

Relaxed:
33
positions
N -0.0594 0.0120 0.3613
C 0.0028 -0.0887 0.2760
C -0.0290 -0.0603 0.1296
C 0.0253 -0.1723 0.0394
C -0.0202 -0.1572 -0.1032
C -0.1467 -0.2021 -0.1412
C -0.1939 -0.1843 -0.2707
C -0.1121 -0.1203 -0.3620
F -0.1567 -0.1024 -0.4877
C 0.0139 -0.0743 -0.3287
C 0.0590 -0.0933 -0.1984
C 0.0228 0.0748 0.0863
C -0.0637 0.1708 0.0343
C -0.0173 0.2950 -0.0076
C 0.1180 0.3235 0.0031
Cl 0.1773 0.4780 -0.0481
C 0.2068 0.2300 0.0547
C 0.1585 0.1064 0.0957
H -0.0187 0.1029 0.3430
H -0.0426 -0.0086 0.4588
H 0.1116 -0.0961 0.2886
H -0.0391 -0.1859 0.3024
H -0.1378 -0.0585 0.1200
H -0.0091 -0.2682 0.0787
H 0.1344 -0.1731 0.0438
H -0.2094 -0.2521 -0.0685
H -0.2914 -0.2190 -0.3011
H 0.0743 -0.0248 -0.4031
H 0.1570 -0.0568 -0.1706
H -0.1692 0.1481 0.0259
H -0.0849 0.3689 -0.0480
H 0.3118 0.2540 0.0622
H 0.2283 0.0338 0.1356

37.8 kJ/mol higher:
33
positions
N -0.0594 0.0120 0.3613
C 0.0028 -0.0887 0.2760
C -0.0290 -0.0603 0.1296
C 0.0253 -0.1723 0.0394
C -0.0202 -0.1572 -0.1032
C -0.1467 -0.2021 -0.1412
C -0.1939 -0.1843 -0.2707
C -0.1121 -0.1203 -0.3620
F -0.1567 -0.1024 -0.4877
C 0.0078 -0.0792 -0.3212
C 0.0590 -0.0933 -0.1984
C 0.0228 0.0748 0.0863
C -0.0637 0.1708 0.0343
C -0.0173 0.2950 -0.0076
C 0.1180 0.3235 0.0031
Cl 0.1773 0.4780 -0.0481
C 0.2068 0.2300 0.0547
C 0.1585 0.1064 0.0957
H -0.0187 0.1029 0.3430
H -0.0426 -0.0086 0.4588
H 0.1116 -0.0961 0.2886
H -0.0391 -0.1859 0.3024
H -0.1378 -0.0585 0.1200
H -0.0091 -0.2682 0.0787
H 0.1344 -0.1731 0.0438
H -0.2094 -0.2521 -0.0685
H -0.2914 -0.2190 -0.3011
H 0.0743 -0.0248 -0.4031
H 0.1570 -0.0568 -0.1706
H -0.1692 0.1481 0.0259
H -0.0849 0.3689 -0.0480
H 0.3118 0.2540 0.0622
H 0.2283 0.0338 0.1356

Nc1ccc([C@H]2N[C@@H]2CO)cc1

Relaxed:
24
positions
N 0.0802 -0.2548 -0.3448
C 0.0692 -0.1704 -0.2342
C 0.0200 -0.2183 -0.1127
C 0.0028 -0.1325 -0.0049
C 0.0343 0.0030 -0.0148
C 0.0177 0.0954 0.1007
N -0.0713 0.2130 0.0860
C -0.1103 0.1012 0.1737
C -0.1165 0.1385 0.3197
O -0.0199 0.2361 0.3518
C 0.0839 0.0501 -0.1364
C 0.1009 -0.0347 -0.2448
H 0.1475 -0.2247 -0.4133
H 0.0925 -0.3519 -0.3217
H -0.0057 -0.3230 -0.1031
H -0.0354 -0.1714 0.0885
H 0.1071 0.1192 0.1569
H -0.1205 0.2062 -0.0024
H -0.1894 0.0362 0.1383
H -0.2173 0.1746 0.3427
H -0.0968 0.0514 0.3821
H -0.0207 0.2981 0.2778
H 0.1093 0.1548 -0.1464
H 0.1383 0.0041 -0.3387

479.4 kJ/mol higher:
24
positions
N 0.0752 -0.2588 -0.3515
C 0.0650 -0.1807 -0.2349
C 0.0208 -0.2174 -0.1143
C 0.0120 -0.1361 0.0077
C 0.0413 -0.0005 -0.0159
C 0.0225 0.0966 0.0947
N -0.0614 0.2103 0.0723
C -0.1252 0.1138 0.1693
C -0.1089 0.1333 0.3261
O -0.0235 0.2403 0.3449
C 0.0857 0.0643 -0.1330
C 0.1054 -0.0357 -0.2406
H 0.1429 -0.2136 -0.4036
H 0.0852 -0.3675 -0.3252
H -0.0085 -0.3080 -0.1085
H -0.0277 -0.1820 0.0872
H 0.0989 0.1129 0.1579
H -0.1311 0.2227 0.0017
H -0.1905 0.0386 0.1449
H -0.2206 0.1827 0.3518
H -0.0934 0.0488 0.3913
H -0.0265 0.2977 0.2834
H 0.1130 0.1579 -0.1518
H 0.1409 0.0183 -0.3424